## Enthalpies of isomers, computed (isolated molecules, 298.15 K)

### C12H20BF3O3S (±4 kJ/mol)

isomer	ΔH relative to the lowest isomer listed (kJ/mol)
CS[C@@H]1CCC[C@@]2([C@@H](OB(O)O)C(F)(F)F)CCC[C@@H]12	0
OCC[C@@H]1SC[C@@H]2C[C@@H](B(O)O)CC[C@H]2[C@@H]1C(F)(F)F	94

### C12H22N2S (±1 kJ/mol)

isomer	ΔH relative to the lowest isomer listed (kJ/mol)
C1CCN[C@@H]2[C@H]3CCSC[C@H]3N[C@@H]2CC1	18
C1CCN[C@@H]2[C@H]3CCSC[C@@H]3N[C@H]2CC1	11
C1CCN[C@@H]2[C@@H]3CCSC[C@@H]3N[C@H]2CC1	31
C1CCN[C@@H]2[C@H]3CCSC[C@@H]3N[C@@H]2CC1	0

### C7H7F3O5 (±1 kJ/mol)

isomer	ΔH relative to the lowest isomer listed (kJ/mol)
CC(=O)OCOC(=O)/C=C\OC(F)(F)F	12
CC(=O)OCOC(=O)/C=C/OC(F)(F)F	0

### C5H10N2O2S (±1.9 kJ/mol)

isomer	ΔH relative to the lowest isomer listed (kJ/mol)
CO/C(CC(N)=O)=N/CS	18
CC(=O)NCC(=S)OCN	0
CC(=O)NCOC(=S)CN	13
NCCOC(=S)CC(N)=O	7

### C9H7NO3 (±2 kJ/mol)

isomer	ΔH relative to the lowest isomer listed (kJ/mol)
O=C=C(CC(=O)O)c1ccncc1	0
N#Cc1ccc([C@@H]2COOO2)cc1	482
O=[N+]([O-])CC#COc1ccccc1	465
CC(=C=O)c1ccc([N+](=O)[O-])cc1	280
O=C=CCc1ccc([N+](=O)[O-])cc1	297
O=[N+]([O-])c1ccc(CC#CO)cc1	425

### C12H23N3O2 (±1.1 kJ/mol)

isomer	ΔH relative to the lowest isomer listed (kJ/mol)
CC[C@@H]1C[C@H]1N[C@@H](C(=O)O)[C@H]1CNC[C@@H](N)C1	1
CC[C@@H]1C[C@H]1N[C@@H](C(=O)O)[C@@H]1CNC[C@H](N)C1	0
CC[C@@H]1C[C@@H]1N[C@@H](C(=O)O)[C@@H]1CNC[C@@H](N)C1	14
CC[C@@H]1C[C@@H]1N[C@@H](C(=O)O)[C@@H]1CNC[C@H](N)C1	4

### C6H12N2O4S (±1 kJ/mol)

isomer	ΔH relative to the lowest isomer listed (kJ/mol)
COC(=O)[C@@H](N)C(=O)NC[S@](C)=O	7
COC(=O)[C@@H](N)C(=O)NC[S@@](C)=O	0

### C10H12O (±0.9 kJ/mol)

isomer	ΔH relative to the lowest isomer listed (kJ/mol)
C#CCCC(=O)/C=C\C(=C)C	27
C#CCCC(=O)/C=C/C(=C)C	0